Bond lengths and angles of FC(F)(F)O/C=C/c1nnoc1Br (calculated, isolated molecules, atoms numbered as in the SMILES, hydrogens last):

| bond | length (Å) |
| --- | --- |
| F1-C2 | 1.332 |
| C2-F3 | 1.315 |
| C2-F4 | 1.332 |
| C2-O5 | 1.352 |
| O5-C6 | 1.378 |
| C6=C7 | 1.330 |
| C7-C8 | 1.445 |
| C8:N9 | 1.381 |
| N9:N10 | 1.252 |
| N10:O11 | 1.439 |
| O11:C12 | 1.329 |
| C12-Br13 | 1.841 |
| C12:C8 | 1.359 |

| angle | value (degrees) |
| --- | --- |
| F1-C2-F3 | 109.0 |
| F1-C2-F4 | 107.1 |
| F1-C2-O5 | 112.0 |
| F3-C2-F4 | 109.0 |
| F3-C2-O5 | 107.8 |
| F4-C2-O5 | 112.0 |
| C2-O5-C6 | 115.5 |
| O5-C6-C7 | 119.0 |
| C6-C7-C8 | 121.8 |
| C7-C8-N9 | 124.0 |
| C7-C8-C12 | 130.7 |
| N9-C8-C12 | 105.3 |
| C8-N9-N10 | 111.3 |
| N9-N10-O11 | 108.1 |